Calculated reaction thermochemistry (isolated molecules, 298.15 K, ±0.6 kcal/mol)

{"reaction": "CN(C)COC(=N)C[N+](=O)[O-] + C (methane) = CC[N+](=O)[O-] + CN(C)COC=N", "type": "exchange of groups with methane", "reaction_enthalpy_kcal_per_mol": 3.5}
{"reaction": "CN(C)COC(=N)C[N+](=O)[O-] + ClCl (chlorine) = CN(C)C(Cl)OC(=N)C[N+](=O)[O-] + Cl (hydrogen chloride)", "type": "chlorination of a saturated carbon", "reaction_enthalpy_kcal_per_mol": -31.5}
{"reaction": "COC(=N)CB(O)O + C (methane) = CCB(O)O + COC=N", "type": "exchange of groups with methane", "reaction_enthalpy_kcal_per_mol": 12.5}
{"reaction": "COC(=N)CB(O)O + ClCl (chlorine) = COC(=N)C(Cl)B(O)O + Cl (hydrogen chloride)", "type": "chlorination of a saturated carbon", "reaction_enthalpy_kcal_per_mol": -25.2}
{"reaction": "COC(=N)CBr + Cl (hydrogen chloride) = COC(=N)CCl + Br (hydrogen bromide)", "type": "exchange of bromine for chlorine", "reaction_enthalpy_kcal_per_mol": 1.9}
{"reaction": "COC(=N)CBr + C (methane) = CBr (bromomethane) + COC(C)=N", "type": "exchange of groups with methane", "reaction_enthalpy_kcal_per_mol": 1.3}
{"reaction": "COC(=N)CC(=O)O + C (methane) = CCC(=O)O (propionic acid) + COC=N", "type": "exchange of groups with methane", "reaction_enthalpy_kcal_per_mol": 6.0}
{"reaction": "COC(=N)CC(=O)O + CO (methanol) = COC(=N)CC(=O)OC + O (water)", "type": "esterification with methanol", "reaction_enthalpy_kcal_per_mol": -5.1}